Bonds broken and formed, calculated (isolated molecules, 298.15 K, bond dissociation enthalpies in kJ/mol, ±2 kJ/mol):

CC(=O)OC1COC(C)C1 + ammonia (N) → methylamine (CN) + CC(=O)OC1CCOC1: ΔH 66.3 kJ/mol
  broken: C-C in CC(=O)OC1COC(C)C1 364.0, N-H in ammonia (N) 448.6
  formed: C-N in methylamine (CN) 352.4, C-H in CC(=O)OC1CCOC1 393.9